## Isomers (computed, isolated molecules, 298.15 K, machine-learned potential, ±1.5 kJ/mol)

### C12H14F3NSi

isomer: relative enthalpy (kJ/mol)
C=C[C@H](N/C=C\[SiH3])c1ccc(C(F)(F)F)cc1: 8
C=C[C@H](N/C=C/[SiH3])c1ccc(C(F)(F)F)cc1: 0

### C7H11NOS

C#CCN(C)/C=C/[S@](C)=O: 326
N#C[C@](O)(S)CC1CCC1: 115
O=C1N[C@H](C2CCC2)[C@H]1S: 96
CN(C)c1ccc(CO)s1: 76
C=C(C)[C@H]1C(=O)N[C@@H]1SC: 70
CSc1nc(C(C)C)co1: 21
C=CN1CC[C@H](S)CC1=O: 1
CC(C)CSC(=O)CC#N: 0